Isomers, calculated (gas phase, 298.15 K):

**C11H10F3NO2 (±1.1 kJ/mol)**

isomer: relative enthalpy (kJ/mol)
COCC(=O)/N=C/c1ccc(C(F)(F)F)cc1: 0.0
COCC(=O)/N=C\c1ccc(C(F)(F)F)cc1: 14.6

**C11H15ClOSi (±1 kJ/mol)**

C[Si](C)(C)O/C=C\c1ccc(Cl)cc1: 0.0
C[Si](C)(C)O/C=C/c1ccc(Cl)cc1: 5.1

**C9H14OS (±2 kJ/mol)**

CC[C@H](CO)Cc1cccs1: 0.0
CC(C)CSCc1ccco1: 33.0
COCCCCc1cccs1: 45.3
CS[C@H]1CC[C@@H](C2CC2)C1=O: 59.2
C=CCOC(=S)CC1CCC1: 152.7
C=CCCOC(=S)CC1CC1: 157.8
CC#CCOC(=S)CC(C)C: 163.5
C#CCOC(=S)CC(C)(C)C: 177.0

**C8H10BrClN6O3S2 (±1.3 kJ/mol)**

N[C@]1(Br)N[C@](Cl)(Sc2cnc(CNC=O)s2)N[C@@H]1[N+](=O)[O-]: 0.0
N[C@]1(Br)N[C@@](Cl)(Sc2cnc(CNC=O)s2)N[C@H]1[N+](=O)[O-]: 2.1
N[C@]1(Br)N[C@](Cl)(Sc2cnc(CNC=O)s2)N[C@H]1[N+](=O)[O-]: 5.9
N[C@]1(Br)N[C@@](Cl)(Sc2cnc(CNC=O)s2)N[C@@H]1[N+](=O)[O-]: 9.6

**C9H17N3O2 (±1 kJ/mol)**

CN[C@]1(C(N)=O)OCC[C@H]2CNC[C@H]21: 0.0
CN[C@]1(C(N)=O)OCC[C@H]2CNC[C@@H]21: 8.4
CN[C@]1(C(N)=O)OCC[C@@H]2CNC[C@@H]21: 16.1
CN[C@]1(C(N)=O)OCC[C@@H]2CNC[C@H]21: 20.6

**C10H13N3O2 (±3 kJ/mol)**

CC(=O)NCNC(=O)c1cccc(N)c1: 0.0
CC(=O)Nc1cccc(C(=O)NCN)c1: 19.0

**C19H32ClNO2 (±1.4 kJ/mol)**

CC[C@H]1CCC[C@H](/N=C(\Cl)[C@@]2(COC3CCCCC3)CCO2)C1: 0.0
CC[C@H]1CCC[C@@H](/N=C(/Cl)[C@]2(COC3CCCCC3)CCO2)C1: 11.7
CC[C@H]1CCC[C@H](/N=C(\Cl)[C@]2(COC3CCCCC3)CCO2)C1: 14.9
CC[C@H]1CCC[C@H](/N=C(/Cl)[C@]2(COC3CCCCC3)CCO2)C1: 46.7

**C13H20ClN5O2S (±1.3 kJ/mol)**

NN[C@H]1C[C@](N)(NS(=O)(=O)c2cccc(Cl)c2)[C@@H]2CCN[C@H]12: 0.0
NN[C@H]1C[C@@](N)(NS(=O)(=O)c2cccc(Cl)c2)[C@H]2CCN[C@H]21: 0.0
NN[C@H]1C[C@](N)(NS(=O)(=O)c2cccc(Cl)c2)[C@@H]2CCN[C@@H]12: 45.2
NN[C@H]1C[C@@](N)(NS(=O)(=O)c2cccc(Cl)c2)[C@H]2CCN[C@@H]21: 45.9